# Calculated bond strengths (isolated molecules, 298.15 K, from a machine-learned potential, ±2 kJ/mol)

## Clc1cocc1C1CC1

bond,radicals formed,bond dissociation enthalpy (kJ/mol)
C-Cl,chlorine atom ([Cl]) + [c]1cocc1C1CC1,422
C-C,Clc1[c]coc1 + [CH]1CC1,508
C-H,Clc1[c]occ1C1CC1 + hydrogen atom ([H]),507
C-H,Clc1co[c]c1C1CC1 + hydrogen atom ([H]),502
C-H,Clc1cocc1[C]1CC1 + hydrogen atom ([H]),416
C-H,Clc1cocc1C1[CH]C1 + hydrogen atom ([H]),456

## Clc1cocc1Cc1ccccc1

bond,radicals formed,bond dissociation enthalpy (kJ/mol)
C-Cl,chlorine atom ([Cl]) + [c]1cocc1Cc1ccccc1,421
C-C,Clc1[c]coc1 + benzyl radical ([CH2]c1ccccc1),416
C-C,[CH2]c1cocc1Cl + phenyl radical ([c]1ccccc1),381
C-H,Clc1[c]occ1Cc1ccccc1 + hydrogen atom ([H]),508
C-H,Clc1co[c]c1Cc1ccccc1 + hydrogen atom ([H]),499
C-H,Clc1cocc1[CH]c1ccccc1 + hydrogen atom ([H]),342
C-H,Clc1cocc1Cc1[c]cccc1 + hydrogen atom ([H]),468
C-H,Clc1cocc1Cc1c[c]ccc1 + hydrogen atom ([H]),469
C-H,Clc1cocc1Cc1cc[c]cc1 + hydrogen atom ([H]),470

## Clc1cocc1Cl

bond,radicals formed,bond dissociation enthalpy (kJ/mol)
C-Cl,chlorine atom ([Cl]) + Clc1[c]coc1,423
C-H,Clc1[c]occ1Cl + hydrogen atom ([H]),509

## FC(F)(F)c1ccoc1

bond,radicals formed,bond dissociation enthalpy (kJ/mol)
C-F,fluorine atom ([F]) + F[C](F)c1ccoc1,503
C-C,F[C](F)F + [c]1ccoc1,486
C-H,FC(F)(F)c1[c]coc1 + hydrogen atom ([H]),503
C-H,FC(F)(F)c1c[c]oc1 + hydrogen atom ([H]),501
C-H,FC(F)(F)c1[c]occ1 + hydrogen atom ([H]),504

## FC(F)(F)c1cocc1Br

bond,radicals formed,bond dissociation enthalpy (kJ/mol)
C-F,fluorine atom ([F]) + F[C](F)c1cocc1Br,508
C-C,F[C](F)F + Brc1[c]coc1,489
C-Br,FC(F)(F)c1[c]coc1 + bromine atom ([Br]),360
C-H,FC(F)(F)c1[c]occ1Br + hydrogen atom ([H]),508
C-H,FC(F)(F)c1co[c]c1Br + hydrogen atom ([H]),512

## FC(F)(F)c1cocc1Cl

bond,radicals formed,bond dissociation enthalpy (kJ/mol)
C-F,fluorine atom ([F]) + F[C](F)c1cocc1Cl,508
C-C,F[C](F)F + Clc1[c]coc1,489
C-Cl,FC(F)(F)c1[c]coc1 + chlorine atom ([Cl]),419
C-H,FC(F)(F)c1[c]occ1Cl + hydrogen atom ([H]),508
C-H,FC(F)(F)c1co[c]c1Cl + hydrogen atom ([H]),512

## Fc1cocc1C(F)(F)F

bond,radicals formed,bond dissociation enthalpy (kJ/mol)
C-F,fluorine atom ([F]) + FC(F)(F)c1[c]coc1,528
C-C,Fc1[c]coc1 + F[C](F)F,488
C-F,F[C](F)c1cocc1F + fluorine atom ([F]),528
C-H,Fc1[c]occ1C(F)(F)F + hydrogen atom ([H]),513
C-H,Fc1co[c]c1C(F)(F)F + hydrogen atom ([H]),508

## Fc1cocc1C1CC1

bond,radicals formed,bond dissociation enthalpy (kJ/mol)
C-F,fluorine atom ([F]) + [c]1cocc1C1CC1,530
C-C,Fc1[c]coc1 + [CH]1CC1,505
C-H,Fc1[c]occ1C1CC1 + hydrogen atom ([H]),508
C-H,Fc1co[c]c1C1CC1 + hydrogen atom ([H]),501
C-H,Fc1cocc1[C]1CC1 + hydrogen atom ([H]),416
C-H,Fc1cocc1C1[CH]C1 + hydrogen atom ([H]),456